Enthalpies of isomers of C8H13BO4, computed (gas phase, 298.15 K, from a machine-learned potential, ±1 kJ/mol)

isomer	ΔH relative to the lowest isomer listed (kJ/mol)
O=C1OC[C@H](B(O)O)[C@@H]1C1CCC1	0
O=C1OC[C@H](B(O)O)[C@H]1C1CCC1	2